## Geometry and vibrations, computed (isolated molecules, Å, at the energy minimum)

### COC(=O)C[C@H](C)C=[N+]=[N-], C6H10N2O2

Vibrational wavenumbers, cm⁻¹: 30, 54, 79, 136, 155, 170, 198, 246, 271, 306, 328, 389, 422, 503, 535, 561, 611, 719, 876, 904, 923, 960, 1040, 1088, 1124, 1180, 1186, 1202, 1212, 1224, 1248, 1312, 1333, 1402, 1416, 1443, 1466, 1481, 1497, 1503, 1509, 1509, 1793, 2131, 3034, 3038, 3067, 3068, 3099, 3109, 3128, 3150, 3181, 3225
Zero-point energy: 101.2 kcal/mol
Entropy at 298.15 K (vibrations below 60 cm^-1 counted as 60): 440.2 J/(mol K)
Rotational constants (GHz): 1.798, 0.936, 0.672

20
COC(=O)C[C@H](C)C=[N+]=[N-]
C 0.7820 2.4006 2.3657
O 0.6215 1.0221 2.0098
C -0.0673 0.8187 0.8764
O -0.5084 1.7116 0.1981
C -0.2363 -0.6490 0.5896
C -0.5642 -0.9164 -0.8793
C -0.8958 -2.3917 -1.0798
C 0.5697 -0.5192 -1.7841
N 0.5655 0.6261 -2.3932
N 0.5433 1.6302 -2.9301
H -0.1879 2.8712 2.5016
H 1.3415 2.3974 3.2936
H 1.3273 2.9286 1.5881
H 0.6691 -1.1765 0.8903
H -1.0425 -1.0120 1.2334
H -1.4325 -0.3115 -1.1430
H -1.1846 -2.5866 -2.1105
H -0.0293 -3.0133 -0.8483
H -1.7113 -2.6983 -0.4253
H 1.4404 -1.1319 -1.9529

### CS/C=C(/C1CC1)S(C)(=O)=O, C7H12O2S2

Vibrational wavenumbers, cm⁻¹: 20, 67, 88, 119, 126, 157, 167, 225, 233, 249, 277, 311, 336, 362, 439, 498, 514, 592, 642, 735, 776, 787, 830, 852, 873, 900, 946, 972, 976, 978, 994, 1050, 1062, 1087, 1135, 1155, 1174, 1203, 1236, 1298, 1345, 1359, 1371, 1406, 1459, 1462, 1472, 1481, 1491, 1513, 1634, 3050, 3054, 3142, 3143, 3148, 3152, 3154, 3160, 3171, 3180, 3233, 3246
Zero-point energy: 114.8 kcal/mol
Entropy at 298.15 K (vibrations below 60 cm^-1 counted as 60): 471.4 J/(mol K)
Rotational constants (GHz): 1.020, 0.723, 0.485

23
CS/C=C(/C1CC1)S(C)(=O)=O
C 3.0051 1.5029 1.4717
S 2.5538 0.5230 0.0236
C 1.0156 -0.0512 0.5964
C 0.0440 -0.6859 -0.0800
C -1.2525 -1.1052 0.5038
C -1.7885 -0.4780 1.7555
C -2.4436 -0.1780 0.4364
S 0.2393 -1.0596 -1.7937
C -0.3857 0.3839 -2.5981
O -0.6331 -2.1537 -2.1060
O 1.6406 -1.1446 -2.0897
H 3.9812 1.9306 1.2568
H 3.0828 0.8741 2.3552
H 2.2953 2.3084 1.6404
H 0.8406 0.1420 1.6492
H -1.4835 -2.1500 0.3527
H -2.3044 -1.1241 2.4480
H -1.2251 0.3192 2.2161
H -3.4075 -0.6130 0.2230
H -2.2780 0.8085 0.0287
H -1.4271 0.5195 -2.3202
H 0.2262 1.2333 -2.3037
H -0.2955 0.1980 -3.6663